Electron affinities of radicals, computed (isolated molecules, 298.15 K, from a machine-learned potential, ±0.5 kcal/mol):

| radical | anion | electron affinity (kcal/mol) |
| --- | --- | --- |
| [O]C(=O)C(O)C(=O)OC[N+](=O)[O-] | O=C([O-])C(O)C(=O)OC[N+](=O)[O-] | 106.6 |
| O=C(O)[C](O)C(=O)OC[N+](=O)[O-] | O=C(O)[C-](O)C(=O)OC[N+](=O)[O-] | 66.7 |